Calculated geometry (isolated molecules, Å, at the energy minimum)

13
C6H6O
C 1.244 1.287 -0.235
C -0.500 -1.535 -0.382
C -0.367 -0.360 0.645
O -2.817 -1.098 0.617
H -0.466 1.766 0.880
H -0.049 -2.480 -0.112
H -0.784 1.211 -0.749
H 3.416 1.630 -0.784
H -0.446 -1.278 -1.433
C -1.642 -1.041 0.395
H 0.163 -0.609 1.556
C -0.152 1.045 0.126
C 2.400 1.463 -0.524

Structure: C#CC[C@@H]1CC1=O

15
C6H8O
C -0.981 1.405 -0.722
H 1.873 -0.409 1.978
C 0.455 -0.412 0.366
H 2.188 -1.493 -0.129
H -1.695 -0.124 0.644
H 0.181 -0.339 2.492
H -0.596 -0.072 -2.294
O -0.820 2.588 -0.668
C 0.894 0.001 1.739
H 0.879 -1.441 -1.431
C -0.881 0.105 -0.036
H -2.343 0.024 -1.765
C 1.212 -1.153 -0.444
C -1.307 0.230 -1.537
H 0.941 1.089 1.809

Structure: C=C(C)[C@@H]1CC1=O

15
C6H8O
C -0.172 -0.105 -1.087
H -0.765 -2.194 -1.426
H -1.178 0.294 -1.255
H -1.291 0.991 1.239
C 0.166 -2.083 0.437
C 0.165 2.163 0.080
C 0.544 0.756 -0.081
H 0.279 1.327 2.116
C -0.249 1.275 1.173
H 0.335 -0.027 -2.052
H 0.055 -3.138 0.636
C -0.279 -1.551 -0.700
H 1.582 0.506 0.108
O 0.160 3.267 -0.382
H 0.648 -1.482 1.195

Structure: C=CC[C@@H]1CC1=O

15
C5H7NO2
H -0.248 -1.097 -2.063
H 1.440 2.316 0.647
C 1.075 0.172 0.680
C 1.884 1.397 1.022
C -1.090 -0.672 0.005
H -1.323 -1.312 0.848
O -3.059 0.097 -1.431
C -1.004 -1.431 -1.364
H -0.572 1.344 0.285
H 1.970 1.462 2.106
C -2.096 -0.508 -1.060
H 2.883 1.279 0.613
N -0.204 0.410 0.254
O 1.511 -0.957 0.777
H -1.167 -2.499 -1.319

Structure: CC(=O)N[C@@H]1CC1=O

17
C6H10O
C 1.913 0.281 -0.935
C 1.391 -1.077 -1.143
H -1.321 -1.235 1.477
C -0.716 1.397 0.830
H 2.917 0.402 -0.554
H -1.435 -1.847 -0.174
H -0.504 1.171 1.877
H -0.817 0.388 -1.056
C -1.535 -0.956 0.444
H -0.020 2.170 0.504
O 1.376 -2.056 -1.833
H 1.216 -0.659 0.992
C -0.580 0.138 -0.017
H -1.727 1.799 0.771
H 1.568 1.069 -1.594
H -2.569 -0.614 0.397
C 0.844 -0.370 0.014

Structure: CC(C)[C@@H]1CC1=O

14
C5H6O3
H -0.226 -0.636 -2.422
H 1.239 0.368 -2.924
H -1.104 1.124 3.081
C 1.544 -0.984 -1.223
C -0.327 0.035 0.165
H -2.252 0.859 1.738
C 0.872 0.234 -0.682
O -1.266 -0.660 -0.132
O -0.224 0.709 1.316
O 2.262 -1.901 -0.973
H 1.495 1.087 -0.455
C 0.746 -0.232 -2.172
H -1.427 -0.525 2.474
C -1.332 0.524 2.208

Structure: COC(=O)[C@@H]1CC1=O